A relaxed molecule, computed positions (Å). Atoms in the order of the SMILES, hydrogens last

## COC(=O)[C@H]1CC[C@@H]1C#N

{"atoms": ["C", "O", "C", "O", "C", "C", "C", "C", "C", "N", "H", "H", "H", "H", "H", "H", "H", "H", "H"],
 "positions": [[-1.467, 3.0, 0.178], [-0.771, 1.921, -0.461], [-0.582, 0.847, 0.314], [-0.96, 0.767, 1.456], [0.201, -0.218, -0.392], [1.691, -0.362, 0.018], [1.515, -1.894, -0.03], [-0.011, -1.666, 0.106], [-0.907, -2.518, -0.66], [-1.597, -3.187, -1.305], [-2.457, 2.677, 0.485], [-0.915, 3.338, 1.051], [-1.531, 3.786, -0.566], [0.091, -0.137, -1.47], [2.428, 0.088, -0.64], [1.84, -0.011, 1.037], [1.759, -2.294, -1.012], [1.992, -2.493, 0.739], [-0.318, -1.642, 1.15]]}